**Computed reaction enthalpies from bond strengths (isolated molecules, 298.15 K, bond dissociation enthalpies in kJ/mol, ±2 kJ/mol)**

C=C(C)C1COOO1 + F (hydrogen fluoride) -> CF (fluoromethane) + C=CC1COOO1: ΔH 75 kJ/mol
  broken: C-C in C=C(C)C1COOO1 429, F-H in F (hydrogen fluoride) 570
  formed: C-F in CF (fluoromethane) 461, C-H in C=CC1COOO1 463

CC(C)(C)C1COOO1 + F (hydrogen fluoride) -> CF (fluoromethane) + CC(C)C1COOO1: ΔH 66 kJ/mol
  broken: C-C in CC(C)(C)C1COOO1 367, F-H in F (hydrogen fluoride) 570
  formed: C-F in CF (fluoromethane) 461, C-H in CC(C)C1COOO1 410

CC(C)C1COOO1 + Br (hydrogen bromide) -> CC(CBr)C1COOO1 + [H][H] (hydrogen): ΔH 58 kJ/mol
  broken: C-H in CC(C)C1COOO1 428, Br-H in Br (hydrogen bromide) 365
  formed: C-Br in CC(CBr)C1COOO1 300, H-H in [H][H] (hydrogen) 435

COC(=O)C1COOO1 + S (hydrogen sulfide) -> CS (methanethiol) + O=C(O)C1COOO1: ΔH -21 kJ/mol
  broken: C-O in COC(=O)C1COOO1 376, S-H in S (hydrogen sulfide) 380
  formed: C-S in CS (methanethiol) 311, O-H in O=C(O)C1COOO1 466